## Bond dissociation enthalpies, computed (isolated molecules, 298.15 K, some bonds left out, ±2 kJ/mol)

### C=C(C1CO1)[Si](C)(C)C

{"bond": "C-C", "radicals_formed": "C=[C][Si](C)(C)C + [CH]1CO1", "bond_dissociation_enthalpy_kj_per_mol": 413}
{"bond": "C-Si", "radicals_formed": "C=[C]C1CO1 + C[Si](C)C", "bond_dissociation_enthalpy_kj_per_mol": 418}
{"bond": "C-Si", "radicals_formed": "C=C(C1CO1)[Si](C)C + methyl radical ([CH3])", "bond_dissociation_enthalpy_kj_per_mol": 380}
{"bond": "C-H", "radicals_formed": "[CH]=C(C1CO1)[Si](C)(C)C + hydrogen atom ([H])", "bond_dissociation_enthalpy_kj_per_mol": 455}
{"bond": "C-H", "radicals_formed": "C=C([C]1CO1)[Si](C)(C)C + hydrogen atom ([H])", "bond_dissociation_enthalpy_kj_per_mol": 385}
{"bond": "C-H", "radicals_formed": "C=C(C1[CH]O1)[Si](C)(C)C + hydrogen atom ([H])", "bond_dissociation_enthalpy_kj_per_mol": 436}
{"bond": "C-H", "radicals_formed": "[CH2][Si](C)(C)C(=C)C1CO1 + hydrogen atom ([H])", "bond_dissociation_enthalpy_kj_per_mol": 425}

### O=Cc1ccns1

{"bond": "C-C", "radicals_formed": "formyl radical ([CH]=O) + [c]1ccns1", "bond_dissociation_enthalpy_kj_per_mol": 422}
{"bond": "C-H", "radicals_formed": "O=[C]c1ccns1 + hydrogen atom ([H])", "bond_dissociation_enthalpy_kj_per_mol": 379}
{"bond": "C-H", "radicals_formed": "O=Cc1[c]cns1 + hydrogen atom ([H])", "bond_dissociation_enthalpy_kj_per_mol": 489}
{"bond": "C-H", "radicals_formed": "O=Cc1c[c]ns1 + hydrogen atom ([H])", "bond_dissociation_enthalpy_kj_per_mol": 467}

### O=[N+]([O-])OCCF

{"bond": "C-O", "radicals_formed": "[O][N+](=O)[O-] + [CH2]CF", "bond_dissociation_enthalpy_kj_per_mol": 342}
{"bond": "C-C", "radicals_formed": "[CH2]O[N+](=O)[O-] + [CH2]F", "bond_dissociation_enthalpy_kj_per_mol": 378}
{"bond": "C-F", "radicals_formed": "[CH2]CO[N+](=O)[O-] + fluorine atom ([F])", "bond_dissociation_enthalpy_kj_per_mol": 466}
{"bond": "C-H", "radicals_formed": "O=[N+]([O-])OC[CH]F + hydrogen atom ([H])", "bond_dissociation_enthalpy_kj_per_mol": 414}
{"bond": "N-O", "radicals_formed": "O=[N+][O-] + [O]CCF", "bond_dissociation_enthalpy_kj_per_mol": 171}

### NC(=O)C1CC(O)OC1=O

{"bond": "C-N", "radicals_formed": "amino radical ([NH2]) + O=[C]C1CC(O)OC1=O", "bond_dissociation_enthalpy_kj_per_mol": 442}
{"bond": "C-C", "radicals_formed": "N[C]=O + O=C1[CH]CC(O)O1", "bond_dissociation_enthalpy_kj_per_mol": 357}
{"bond": "C-O", "radicals_formed": "NC(=O)C1C[CH]OC1=O + hydroxyl radical ([OH])", "bond_dissociation_enthalpy_kj_per_mol": 429}
{"bond": "N-H", "radicals_formed": "[NH]C(=O)C1CC(O)OC1=O + hydrogen atom ([H])", "bond_dissociation_enthalpy_kj_per_mol": 483}
{"bond": "C-H", "radicals_formed": "NC(=O)[C]1CC(O)OC1=O + hydrogen atom ([H])", "bond_dissociation_enthalpy_kj_per_mol": 382}
{"bond": "C-H", "radicals_formed": "NC(=O)C1[CH]C(O)OC1=O + hydrogen atom ([H])", "bond_dissociation_enthalpy_kj_per_mol": 431}
{"bond": "C-H", "radicals_formed": "NC(=O)C1C[C](O)OC1=O + hydrogen atom ([H])", "bond_dissociation_enthalpy_kj_per_mol": 416}
{"bond": "O-H", "radicals_formed": "NC(=O)C1CC([O])OC1=O + hydrogen atom ([H])", "bond_dissociation_enthalpy_kj_per_mol": 455}

### COc1csc(S(C)(=O)=O)n1

{"bond": "C-O", "radicals_formed": "methyl radical ([CH3]) + CS(=O)(=O)c1nc([O])cs1", "bond_dissociation_enthalpy_kj_per_mol": 268}
{"bond": "C-O", "radicals_formed": "methoxy radical (C[O]) + CS(=O)(=O)c1n[c]cs1", "bond_dissociation_enthalpy_kj_per_mol": 443}
{"bond": "C-S", "radicals_formed": "COc1cs[c]n1 + C[S](=O)=O", "bond_dissociation_enthalpy_kj_per_mol": 330}
{"bond": "C-S", "radicals_formed": "COc1csc([S](=O)=O)n1 + methyl radical ([CH3])", "bond_dissociation_enthalpy_kj_per_mol": 307}
{"bond": "C-H", "radicals_formed": "[CH2]Oc1csc(S(C)(=O)=O)n1 + hydrogen atom ([H])", "bond_dissociation_enthalpy_kj_per_mol": 413}
{"bond": "C-H", "radicals_formed": "COc1[c]sc(S(C)(=O)=O)n1 + hydrogen atom ([H])", "bond_dissociation_enthalpy_kj_per_mol": 502}
{"bond": "C-H", "radicals_formed": "[CH2]S(=O)(=O)c1nc(OC)cs1 + hydrogen atom ([H])", "bond_dissociation_enthalpy_kj_per_mol": 437}

### COC(=O)C(N)C(=O)OCC(C)C

{"bond": "C-O", "radicals_formed": "methyl radical ([CH3]) + CC(C)COC(=O)C(N)C([O])=O", "bond_dissociation_enthalpy_kj_per_mol": 370}
{"bond": "C-O", "radicals_formed": "methoxy radical (C[O]) + CC(C)COC(=O)C(N)[C]=O", "bond_dissociation_enthalpy_kj_per_mol": 420}
{"bond": "C-C", "radicals_formed": "CO[C]=O + CC(C)COC(=O)[CH]N", "bond_dissociation_enthalpy_kj_per_mol": 303}
{"bond": "C-N", "radicals_formed": "COC(=O)[CH]C(=O)OCC(C)C + amino radical ([NH2])", "bond_dissociation_enthalpy_kj_per_mol": 345}
{"bond": "C-C", "radicals_formed": "COC(=O)[CH]N + CC(C)CO[C]=O", "bond_dissociation_enthalpy_kj_per_mol": 301}
{"bond": "C-O", "radicals_formed": "COC(=O)C(N)[C]=O + CC(C)C[O]", "bond_dissociation_enthalpy_kj_per_mol": 419}
{"bond": "C-C", "radicals_formed": "[CH2]OC(=O)C(N)C(=O)OC + isopropyl radical (C[CH]C)", "bond_dissociation_enthalpy_kj_per_mol": 376}
{"bond": "C-C", "radicals_formed": "C[CH]COC(=O)C(N)C(=O)OC + methyl radical ([CH3])", "bond_dissociation_enthalpy_kj_per_mol": 374}
{"bond": "C-H", "radicals_formed": "[CH2]OC(=O)C(N)C(=O)OCC(C)C + hydrogen atom ([H])", "bond_dissociation_enthalpy_kj_per_mol": 419}
{"bond": "C-H", "radicals_formed": "COC(=O)[C](N)C(=O)OCC(C)C + hydrogen atom ([H])", "bond_dissociation_enthalpy_kj_per_mol": 313}
{"bond": "N-H", "radicals_formed": "COC(=O)C([NH])C(=O)OCC(C)C + hydrogen atom ([H])", "bond_dissociation_enthalpy_kj_per_mol": 431}
{"bond": "C-H", "radicals_formed": "COC(=O)C(N)C(=O)O[CH]C(C)C + hydrogen atom ([H])", "bond_dissociation_enthalpy_kj_per_mol": 415}
{"bond": "C-H", "radicals_formed": "COC(=O)C(N)C(=O)OC[C](C)C + hydrogen atom ([H])", "bond_dissociation_enthalpy_kj_per_mol": 410}
{"bond": "C-H", "radicals_formed": "[CH2]C(C)COC(=O)C(N)C(=O)OC + hydrogen atom ([H])", "bond_dissociation_enthalpy_kj_per_mol": 428}

### C=CCC1CCCNC1NC=O

{"bond": "C-C", "radicals_formed": "vinyl radical ([CH]=C) + [CH2]C1CCCNC1NC=O", "bond_dissociation_enthalpy_kj_per_mol": 416}
{"bond": "C-C", "radicals_formed": "allyl radical ([CH2]C=C) + O=CNC1[CH]CCCN1", "bond_dissociation_enthalpy_kj_per_mol": 314}
{"bond": "C-N", "radicals_formed": "C=CCC1[CH]NCCC1 + [NH]C=O", "bond_dissociation_enthalpy_kj_per_mol": 392}
{"bond": "C-N", "radicals_formed": "C=CCC1CCCNC1[NH] + formyl radical ([CH]=O)", "bond_dissociation_enthalpy_kj_per_mol": 414}
{"bond": "C-H", "radicals_formed": "[CH]=CCC1CCCNC1NC=O + hydrogen atom ([H])", "bond_dissociation_enthalpy_kj_per_mol": 465}
{"bond": "C-H", "radicals_formed": "C=[C]CC1CCCNC1NC=O + hydrogen atom ([H])", "bond_dissociation_enthalpy_kj_per_mol": 448}
{"bond": "C-H", "radicals_formed": "C=C[CH]C1CCCNC1NC=O + hydrogen atom ([H])", "bond_dissociation_enthalpy_kj_per_mol": 356}
{"bond": "C-H", "radicals_formed": "C=CC[C]1CCCNC1NC=O + hydrogen atom ([H])", "bond_dissociation_enthalpy_kj_per_mol": 413}
{"bond": "C-H", "radicals_formed": "C=CCC1[CH]CCNC1NC=O + hydrogen atom ([H])", "bond_dissociation_enthalpy_kj_per_mol": 412}
{"bond": "C-H", "radicals_formed": "C=CCC1C[CH]CNC1NC=O + hydrogen atom ([H])", "bond_dissociation_enthalpy_kj_per_mol": 419}
{"bond": "C-H", "radicals_formed": "C=CCC1CC[CH]NC1NC=O + hydrogen atom ([H])", "bond_dissociation_enthalpy_kj_per_mol": 386}
{"bond": "N-H", "radicals_formed": "C=CCC1CCC[N]C1NC=O + hydrogen atom ([H])", "bond_dissociation_enthalpy_kj_per_mol": 400}
{"bond": "C-H", "radicals_formed": "C=CCC1CCCN[C]1NC=O + hydrogen atom ([H])", "bond_dissociation_enthalpy_kj_per_mol": 389}
{"bond": "N-H", "radicals_formed": "C=CCC1CCCNC1[N]C=O + hydrogen atom ([H])", "bond_dissociation_enthalpy_kj_per_mol": 445}
{"bond": "C-H", "radicals_formed": "C=CCC1CCCNC1N[C]=O + hydrogen atom ([H])", "bond_dissociation_enthalpy_kj_per_mol": 392}

### OCCC=CC=Nc1ccccc1

{"bond": "C-O", "radicals_formed": "hydroxyl radical ([OH]) + [CH2]CC=CC=Nc1ccccc1", "bond_dissociation_enthalpy_kj_per_mol": 398}
{"bond": "C-C", "radicals_formed": "[CH2]O + [CH2]C=CC=Nc1ccccc1", "bond_dissociation_enthalpy_kj_per_mol": 284}
{"bond": "C-C", "radicals_formed": "[CH2]CO + [CH]=CC=Nc1ccccc1", "bond_dissociation_enthalpy_kj_per_mol": 432}
{"bond": "C-C", "radicals_formed": "[CH]=CCCO + [CH]=Nc1ccccc1", "bond_dissociation_enthalpy_kj_per_mol": 444}
{"bond": "C-N", "radicals_formed": "[N]=CC=CCCO + phenyl radical ([c]1ccccc1)", "bond_dissociation_enthalpy_kj_per_mol": 388}
{"bond": "O-H", "radicals_formed": "[O]CCC=CC=Nc1ccccc1 + hydrogen atom ([H])", "bond_dissociation_enthalpy_kj_per_mol": 442}
{"bond": "C-H", "radicals_formed": "O[CH]CC=CC=Nc1ccccc1 + hydrogen atom ([H])", "bond_dissociation_enthalpy_kj_per_mol": 397}
{"bond": "C-H", "radicals_formed": "OC[CH]C=CC=Nc1ccccc1 + hydrogen atom ([H])", "bond_dissociation_enthalpy_kj_per_mol": 348}
{"bond": "C-H", "radicals_formed": "OCC[C]=CC=Nc1ccccc1 + hydrogen atom ([H])", "bond_dissociation_enthalpy_kj_per_mol": 455}
{"bond": "C-H", "radicals_formed": "OCCC=[C]C=Nc1ccccc1 + hydrogen atom ([H])", "bond_dissociation_enthalpy_kj_per_mol": 471}
{"bond": "C-H", "radicals_formed": "OCCC=C[C]=Nc1ccccc1 + hydrogen atom ([H])", "bond_dissociation_enthalpy_kj_per_mol": 410}
{"bond": "C-H", "radicals_formed": "OCCC=CC=Nc1[c]cccc1 + hydrogen atom ([H])", "bond_dissociation_enthalpy_kj_per_mol": 476}
{"bond": "C-H", "radicals_formed": "OCCC=CC=Nc1c[c]ccc1 + hydrogen atom ([H])", "bond_dissociation_enthalpy_kj_per_mol": 471}
{"bond": "C-H", "radicals_formed": "OCCC=CC=Nc1cc[c]cc1 + hydrogen atom ([H])", "bond_dissociation_enthalpy_kj_per_mol": 474}